Computed bond dissociation enthalpies (gas phase, 298.15 K, ±2 kJ/mol):

CC(=O)c1cccc(NC(=O)CCN)c1:

bond,radicals formed,bond dissociation enthalpy (kJ/mol)
C-H,CC(=O)c1cc[c]c(NC(=O)CCN)c1 + [H] (hydrogen atom),474.3
C-N,CC(=O)c1c[c]ccc1 + [NH]C(=O)CCN,472.4
C-H,CC(=O)c1c[c]cc(NC(=O)CCN)c1 + [H] (hydrogen atom),471.0
C-H,CC(=O)c1[c]ccc(NC(=O)CCN)c1 + [H] (hydrogen atom),470.7
C-H,CC(=O)c1[c]c(NC(=O)CCN)ccc1 + [H] (hydrogen atom),468.8
N-H,CC(=O)c1cccc(NC(=O)CC[NH])c1 + [H] (hydrogen atom),422.2
N-H,CC(=O)c1cccc([N]C(=O)CCN)c1 + [H] (hydrogen atom),417.7
C-C,C[C]=O (acetyl radical) + NCCC(=O)Nc1c[c]ccc1,411.7
C-H,[CH2]C(=O)c1cccc(NC(=O)CCN)c1 + [H] (hydrogen atom),403.9
C-H,CC(=O)c1cccc(NC(=O)[CH]CN)c1 + [H] (hydrogen atom),400.7
C-H,CC(=O)c1cccc(NC(=O)C[CH]N)c1 + [H] (hydrogen atom),387.7
C-C,CC(=O)c1cccc(N[C]=O)c1 + [CH2]CN,383.1
C-N,[CH2]CC(=O)Nc1cccc(C(C)=O)c1 + [NH2] (amino radical),371.5
C-N,CC(=O)c1cccc([NH])c1 + NCC[C]=O,363.3
C-C,[CH3] (methyl radical) + NCCC(=O)Nc1cccc([C]=O)c1,356.0
C-C,[CH2]C(=O)Nc1cccc(C(C)=O)c1 + [CH2]N,343.1

CN(CCF)C(=O)CBr:

bond,radicals formed,bond dissociation enthalpy (kJ/mol)
C-F,[CH2]CN(C)C(=O)CBr + [F] (fluorine atom),476.2
C-H,CN(C[CH]F)C(=O)CBr + [H] (hydrogen atom),420.7
C-H,CN(CCF)C(=O)[CH]Br + [H] (hydrogen atom),397.5
C-H,CN([CH]CF)C(=O)CBr + [H] (hydrogen atom),390.2
C-H,[CH2]N(CCF)C(=O)CBr + [H] (hydrogen atom),389.9
C-N,C[N]C(=O)CBr + [CH2]CF,380.1
C-N,C[N]CCF + O=[C]CBr,380.0
C-N,[CH3] (methyl radical) + O=C(CBr)[N]CCF,378.7
C-C,[CH2]N(C)C(=O)CBr + [CH2]F,354.5
C-C,CN([C]=O)CCF + [CH2]Br,349.3
C-Br,[CH2]C(=O)N(C)CCF + [Br] (bromine atom),271.9

CCCC(N)(C#N)CCl:

bond,radicals formed,bond dissociation enthalpy (kJ/mol)
C-C,CCC[C](N)CCl + [C]#N,450.0
N-H,CCCC([NH])(C#N)CCl + [H] (hydrogen atom),434.8
C-H,[CH2]CCC(N)(C#N)CCl + [H] (hydrogen atom),426.2
C-H,CC[CH]C(N)(C#N)CCl + [H] (hydrogen atom),424.0
C-H,CCCC(N)(C#N)[CH]Cl + [H] (hydrogen atom),416.9
C-H,C[CH]CC(N)(C#N)CCl + [H] (hydrogen atom),412.4
C-C,[CH2]C (ethyl radical) + [CH2]C(N)(C#N)CCl,379.5
C-C,[CH3] (methyl radical) + [CH2]CC(N)(C#N)CCl,374.2
C-Cl,[CH2]C(N)(C#N)CCC + [Cl] (chlorine atom),356.8
C-N,CCC[C](C#N)CCl + [NH2] (amino radical),326.8
C-C,[CH2]CC + N#C[C](N)CCl,308.0
C-C,CCC[C](N)C#N + [CH2]Cl,301.8

COC(=O)C1CCC(C(=O)O)CC1:

bond,radicals formed,bond dissociation enthalpy (kJ/mol)
O-H,COC(=O)C1CCC(C([O])=O)CC1 + [H] (hydrogen atom),458.1
C-O,COC(=O)C1CCC([C]=O)CC1 + [OH] (hydroxyl radical),457.1
C-O,C[O] (methoxy radical) + O=[C]C1CCC(C(=O)O)CC1,419.6
C-H,COC(=O)C1[CH]CC(C(=O)O)CC1 + [H] (hydrogen atom),418.1
C-H,COC(=O)C1C[CH]C(C(=O)O)CC1 + [H] (hydrogen atom),417.5
C-H,[CH2]OC(=O)C1CCC(C(=O)O)CC1 + [H] (hydrogen atom),415.6
C-C,CO[C]=O + O=C(O)C1CC[CH]CC1,388.6
C-C,COC(=O)C1CC[CH]CC1 + O=[C]O,385.1
C-H,COC(=O)[C]1CCC(C(=O)O)CC1 + [H] (hydrogen atom),382.5
C-H,COC(=O)C1CC[C](C(=O)O)CC1 + [H] (hydrogen atom),381.6
C-O,[CH3] (methyl radical) + [O]C(=O)C1CCC(C(=O)O)CC1,367.2

CSCC=CS:

bond,radicals formed,bond dissociation enthalpy (kJ/mol)
C-H,CSC[C]=CS + [H] (hydrogen atom),457.0
C-H,CSCC=[C]S + [H] (hydrogen atom),437.5
C-C,[CH2]SC + [CH]=CS,395.5
C-H,[CH2]SCC=CS + [H] (hydrogen atom),394.5
C-S,[CH]=CCSC + [SH] (sulfanyl radical),364.5
C-H,CS[CH]C=CS + [H] (hydrogen atom),337.7
S-H,CSCC=C[S] + [H] (hydrogen atom),332.2
C-S,[CH3] (methyl radical) + [S]CC=CS,312.8
C-S,C[S] + [CH2]C=CS,238.1

NCc1ccc2nc(-c3ccccc3)[nH]c2c1:

bond,radicals formed,bond dissociation enthalpy (kJ/mol)
C-C,NCc1ccc2n[c][nH]c2c1 + [c]1ccccc1 (phenyl radical),519.5
C-H,NCc1c[c]c2nc(-c3ccccc3)[nH]c2c1 + [H] (hydrogen atom),478.6
C-H,NCc1[c]c2[nH]c(-c3ccccc3)nc2cc1 + [H] (hydrogen atom),475.0
C-H,NCc1ccc2nc(-c3cc[c]cc3)[nH]c2c1 + [H] (hydrogen atom),472.6
C-H,NCc1[c]cc2nc(-c3ccccc3)[nH]c2c1 + [H] (hydrogen atom),472.2
C-H,NCc1ccc2nc(-c3c[c]ccc3)[nH]c2c1 + [H] (hydrogen atom),471.7
C-H,NCc1ccc2nc(-c3[c]cccc3)[nH]c2c1 + [H] (hydrogen atom),466.0
N-H,[NH]Cc1ccc2nc(-c3ccccc3)[nH]c2c1 + [H] (hydrogen atom),417.0
C-C,[CH2]N + [c]1ccc2nc(-c3ccccc3)[nH]c2c1,400.6
N-H,NCc1ccc2c(c1)[N]C(c1ccccc1)=N2 + [H] (hydrogen atom),394.2
C-H,N[CH]c1ccc2nc(-c3ccccc3)[nH]c2c1 + [H] (hydrogen atom),334.5
C-N,[NH2] (amino radical) + [CH2]c1ccc2nc(-c3ccccc3)[nH]c2c1,303.5